# Computed effects of one substituent (isolated molecules, 298.15 K, ±0.02 eV)

## Bond dissociation enthalpy

| substituent | molecule | product | bond dissociation enthalpy (eV) |
| --- | --- | --- | --- |
| fluoro | C=C(C)CC(F)=S | C=C(C)[CH]C(F)=S + [H] | 3.357 |
| amino | C=C(C)CC(N)=S | C=C(C)[CH]C(N)=S + [H] | 3.682 |
| methoxy | C=C(C)CC(=S)OC | C=C(C)[CH]C(=S)OC + [H] | 3.545 |
| methylthio | C=C(C)CC(=S)SC | C=C(C)[CH]C(=S)SC + [H] | 3.481 |
| H | C=C(C)CC=S | C=C(C)[CH]C=S + [H] | 3.241 |
| silyl | C=C(C)CC([SiH3])=S | C=C(C)[CH]C([SiH3])=S + [H] | 3.327 |

| substituent | molecule | product | bond dissociation enthalpy (eV) |
| --- | --- | --- | --- |
| chloro | Fc1ccc2cc(Cl)oc2c1 | Fc1[c]c2oc(Cl)cc2cc1 + [H] | 5.119 |
| mercapto | Fc1ccc2cc(S)oc2c1 | Fc1[c]c2oc(S)cc2cc1 + [H] | 5.112 |
| nitro | O=[N+]([O-])c1cc2ccc(F)cc2o1 | O=[N+]([O-])c1cc2ccc(F)[c]c2o1 + [H] | 5.144 |
| acetamido | CC(=O)Nc1cc2ccc(F)cc2o1 | CC(=O)Nc1cc2ccc(F)[c]c2o1 + [H] | 5.097 |
| phenyl | Fc1ccc2cc(-c3ccccc3)oc2c1 | Fc1[c]c2oc(-c3ccccc3)cc2cc1 + [H] | 5.103 |
| acetyl | CC(=O)c1cc2ccc(F)cc2o1 | CC(=O)c1cc2ccc(F)[c]c2o1 + [H] | 5.114 |
| aminomethyl | NCc1cc2ccc(F)cc2o1 | NCc1cc2ccc(F)[c]c2o1 + [H] | 5.100 |
| ethyl | CCc1cc2ccc(F)cc2o1 | CCc1cc2ccc(F)[c]c2o1 + [H] | 5.098 |
| cyano | N#Cc1cc2ccc(F)cc2o1 | N#Cc1cc2ccc(F)[c]c2o1 + [H] | 5.134 |
| methoxycarbonyl | COC(=O)c1cc2ccc(F)cc2o1 | COC(=O)c1cc2ccc(F)[c]c2o1 + [H] | 5.119 |
| hydroxy | Oc1cc2ccc(F)cc2o1 | Oc1cc2ccc(F)[c]c2o1 + [H] | 5.101 |
| bromo | Fc1ccc2cc(Br)oc2c1 | Fc1[c]c2oc(Br)cc2cc1 + [H] | 5.120 |
| tert-butyl | CC(C)(C)c1cc2ccc(F)cc2o1 | CC(C)(C)c1cc2ccc(F)[c]c2o1 + [H] | 5.096 |
| amino | Nc1cc2ccc(F)cc2o1 | Nc1cc2ccc(F)[c]c2o1 + [H] | 5.094 |
| cyclopropyl | Fc1ccc2cc(C3CC3)oc2c1 | Fc1[c]c2oc(C3CC3)cc2cc1 + [H] | 5.099 |
| dimethylamino | CN(C)c1cc2ccc(F)cc2o1 | CN(C)c1cc2ccc(F)[c]c2o1 + [H] | 5.091 |
| methyl | Cc1cc2ccc(F)cc2o1 | Cc1cc2ccc(F)[c]c2o1 + [H] | 5.100 |
| formyl | O=Cc1cc2ccc(F)cc2o1 | O=Cc1cc2ccc(F)[c]c2o1 + [H] | 5.121 |
| methoxy | COc1cc2ccc(F)cc2o1 | COc1cc2ccc(F)[c]c2o1 + [H] | 5.105 |
| hydroxymethyl | OCc1cc2ccc(F)cc2o1 | OCc1cc2ccc(F)[c]c2o1 + [H] | 5.103 |

## Hydrolysis of the C(=O)-O bond with O

| substituent | molecule | product | reaction enthalpy (eV) |
| --- | --- | --- | --- |
| ethynyl | C#CC(O)C(=O)OCC=O | C#CC(O)C(=O)O + O=CCO | 0.036 |
| fluoro | O=CCOC(=O)C(O)F | O=C(O)C(O)F + O=CCO | 0.041 |
| nitro | O=CCOC(=O)C(O)[N+](=O)[O-] | O=C(O)C(O)[N+](=O)[O-] + O=CCO | 0.059 |
| cyano | N#CC(O)C(=O)OCC=O | N#CC(O)C(=O)O + O=CCO | 0.058 |
| dimethylamino | CN(C)C(O)C(=O)OCC=O | CN(C)C(O)C(=O)O + O=CCO | -0.020 |
| mercapto | O=CCOC(=O)C(O)S | O=C(O)C(O)S + O=CCO | 0.048 |
| vinyl | C=CC(O)C(=O)OCC=O | C=CC(O)C(=O)O + O=CCO | 0.032 |
| H | O=CCOC(=O)CO | O=C(O)CO + O=CCO | 0.027 |
| isopropyl | CC(C)C(O)C(=O)OCC=O | CC(C)C(O)C(=O)O + O=CCO | 0.052 |
| methyl | CC(O)C(=O)OCC=O | CC(O)C(=O)O + O=CCO | 0.044 |
| bromo | O=CCOC(=O)C(O)Br | O=C(O)C(O)Br + O=CCO | 0.046 |
| methoxy | COC(O)C(=O)OCC=O | COC(O)C(=O)O + O=CCO | 0.034 |
| acetamido | CC(=O)NC(O)C(=O)OCC=O | CC(=O)NC(O)C(=O)O + O=CCO | -0.117 |
| benzyl | O=CCOC(=O)C(O)Cc1ccccc1 | O=C(O)C(O)Cc1ccccc1 + O=CCO | 0.047 |
| acetyl | CC(=O)C(O)C(=O)OCC=O | CC(=O)C(O)C(=O)O + O=CCO | -0.015 |
| phenyl | O=CCOC(=O)C(O)c1ccccc1 | O=C(O)C(O)c1ccccc1 + O=CCO | 0.042 |
| cyclopropyl | O=CCOC(=O)C(O)C1CC1 | O=C(O)C(O)C1CC1 + O=CCO | 0.036 |
| aminomethyl | NCC(O)C(=O)OCC=O | NCC(O)C(=O)O + O=CCO | 0.001 |
| carbamoyl | NC(=O)C(O)C(=O)OCC=O | NC(=O)C(O)C(=O)O + O=CCO | -0.119 |
| hydroxy | O=CCOC(=O)C(O)O | O=C(O)C(O)O + O=CCO | 0.057 |